Geometry of CC(=O)N[C@@]12CCC[C@@H]1CCNC2, C10H18N2O (computed, isolated molecules, Å, at the energy minimum)

31
CC(=O)N[C@@]12CCC[C@@H]1CCNC2
H 1.341 3.413 -1.685
N -2.037 -1.582 -0.246
C -0.484 -1.541 1.604
H 0.308 -2.085 -1.162
C 0.839 -1.137 -1.106
N 0.334 1.216 -0.892
H -0.000 -2.444 1.222
H -0.382 -1.553 2.690
H 0.727 4.348 -0.304
H 2.974 -0.846 -0.675
C -1.564 -0.317 -0.794
H 2.201 0.545 1.045
C 2.081 -1.242 -0.193
H 2.080 -0.931 1.990
H 1.081 -0.844 -2.130
H -2.469 -0.717 1.655
H -0.301 4.077 -1.705
C 0.212 -0.294 1.056
H -0.134 0.578 1.608
H 2.289 -2.284 0.043
H -1.669 -0.338 -1.881
C -0.091 -0.113 -0.445
H -2.421 -2.487 1.588
H 1.010 1.253 -1.634
H -2.994 -1.732 -0.535
H -2.123 0.544 -0.408
C -1.950 -1.580 1.211
O -0.943 2.499 0.484
C 0.466 3.629 -1.075
C -0.117 2.404 -0.408
C 1.734 -0.440 1.081

Rotational constants (GHz): 1.150, 0.686, 0.565